Computed proton affinities (gas phase, 298.15 K, from a machine-learned potential, ±1.8 kJ/mol)

**CC(C)CC(N)Cc1ccccc1**

ion formed                atom  proton affinity (kJ/mol)
CC(C)CC([NH3+])Cc1ccccc1  N     954

**CC(C)CCN**

ion formed     atom  proton affinity (kJ/mol)
CC(C)CC[NH3+]  N     925

**CC(C)N**

ion formed   atom  proton affinity (kJ/mol)
CC(C)[NH3+]  N     922

**CC(N)B(O)O**

ion formed       atom  proton affinity (kJ/mol)
CC([NH3+])B(O)O  N     932
CC(N)B(O)[OH2+]  O     758

**CC(N)Br**

ion formed    atom  proton affinity (kJ/mol)
CC([NH3+])Br  N     857

**CC(N)C#N**

ion formed     atom  proton affinity (kJ/mol)
CC([NH3+])C#N  N     841
CC(N)C#[NH+]   N     794

**CC(N)C(C)(C)C**

ion formed          atom  proton affinity (kJ/mol)
CC([NH3+])C(C)(C)C  N     937

**CC(N)C(N)=O**

ion formed        atom  proton affinity (kJ/mol)
CC([NH3+])C(N)=O  N     922
CC(N)C(N)=[OH+]   O     910